## Enthalpies of homolysis, computed (isolated molecules, 298.15 K, machine-learned potential, ±0.4 kcal/mol)

### OCCCC1CO1

bond	radicals formed	enthalpy of homolysis (kcal/mol)
C-O	hydroxyl radical ([OH]) + [CH2]CCC1CO1	96.3
C-C	[CH2]O + [CH2]CC1CO1	88.8
C-C	[CH2]CO + [CH2]C1CO1	89.6
C-C	[CH2]CCO + [CH]1CO1	98.4
O-H	[O]CCCC1CO1 + hydrogen atom ([H])	106.9
C-H	O[CH]CCC1CO1 + hydrogen atom ([H])	97.0
C-H	OC[CH]CC1CO1 + hydrogen atom ([H])	99.6
C-H	OCC[CH]C1CO1 + hydrogen atom ([H])	98.7
C-H	OCCC[C]1CO1 + hydrogen atom ([H])	103.3
C-H	OCCCC1[CH]O1 + hydrogen atom ([H])	104.3

### OCCCCB(O)O

bond	radicals formed	enthalpy of homolysis (kcal/mol)
C-O	hydroxyl radical ([OH]) + [CH2]CCCB(O)O	96.6
C-C	[CH2]O + [CH2]CCB(O)O	87.6
C-C	[CH2]CO + [CH2]CB(O)O	89.6
C-C	[CH2]CCO + [CH2]B(O)O	86.4
C-B	[CH2]CCCO + O[B]O	105.0
B-O	O[B]CCCCO + hydroxyl radical ([OH])	153.3
O-H	[O]CCCCB(O)O + hydrogen atom ([H])	105.9
C-H	O[CH]CCCB(O)O + hydrogen atom ([H])	96.5
C-H	OC[CH]CCB(O)O + hydrogen atom ([H])	97.8
C-H	OCC[CH]CB(O)O + hydrogen atom ([H])	95.4
C-H	OCCC[CH]B(O)O + hydrogen atom ([H])	96.5
O-H	[O]B(O)CCCCO + hydrogen atom ([H])	116.0